# Geometry (calculated, isolated molecules, Å, at the energy minimum)

## Nc1ccc(C[SiH2]Cl)cc1, C7H10ClNSi

20
Nc1ccc(C[SiH2]Cl)cc1
N 0.0121 3.4506 -0.9489
C 0.0900 2.1556 -0.4289
C -0.9491 1.6334 0.3422
C -0.8933 0.3276 0.8089
C 0.1964 -0.4981 0.5304
C 0.2307 -1.9273 1.0023
Si -0.5724 -2.9976 -0.2936
Cl -0.5572 -4.9685 0.2942
C 1.2253 0.0295 -0.2503
C 1.1789 1.3339 -0.7223
H -0.5652 4.0753 -0.4112
H 0.9057 3.8666 -1.1511
H -1.8052 2.2534 0.5750
H -1.7108 -0.0532 1.4084
H 1.2554 -2.2649 1.1638
H -0.3039 -2.0434 1.9462
H -1.9757 -2.6001 -0.4883
H 0.1631 -2.9044 -1.5645
H 2.0830 -0.5870 -0.4884
H 1.9922 1.7188 -1.3239

Rotational constants (GHz): 3.649, 0.361, 0.349

## CC[C@H]1CC[C@H](c2ccc(Cl)cc2)C1=O, C13H15ClO

30
CC[C@H]1CC[C@H](c2ccc(Cl)cc2)C1=O
C -0.7811 3.9892 1.7805
C -1.3115 2.8061 0.9839
C -0.2381 1.7713 0.6902
C 0.3481 1.0258 1.8892
C 0.8982 -0.2664 1.2804
C -0.1859 -0.6879 0.2895
C 0.1754 -1.6809 -0.7818
C 1.4393 -2.2644 -0.8409
C 1.7588 -3.1929 -1.8272
C 0.7997 -3.5386 -2.7651
Cl 1.1857 -4.6960 -3.9951
C -0.4693 -2.9753 -2.7284
C -0.7750 -2.0540 -1.7367
C -0.7281 0.6554 -0.2245
O -1.4508 0.8073 -1.1772
H 0.0223 4.4899 1.2390
H -0.3861 3.6742 2.7463
H -1.5661 4.7204 1.9656
H -2.1232 2.3211 1.5330
H -1.7344 3.1437 0.0375
H 0.5825 2.2526 0.1422
H 1.1080 1.5964 2.4184
H -0.4505 0.7938 2.5996
H 1.1157 -1.0333 2.0213
H 1.8235 -0.0435 0.7445
H -1.0253 -1.0963 0.8689
H 2.1922 -2.0084 -0.1095
H 2.7386 -3.6453 -1.8647
H -1.2054 -3.2576 -3.4663
H -1.7572 -1.6062 -1.7126

Rotational constants (GHz): 1.810, 0.210, 0.195